Skateboard cut from copper, Cu60, computed:

Root-mean-square spreads of the atoms along three axes (Å): as cut 5.0 × 3.2 × 1.9, relaxed 2.9 × 2.3 × 2.0

Energy released: 27.7 eV, error not measured

As cut (Å):
Cu (-7.16, -5.40, -1.78); Cu (-7.16, -3.62, -0.02); Cu (-7.19, -1.78, -1.78); Cu (-7.19, -1.81, 1.75); Cu (-7.20, -0.01, 3.58); Cu (-7.20, 1.82, 1.78); Cu (-7.17, 3.61, -0.01); Cu (-7.19, 3.59, 3.59); Cu (-7.19, 5.38, -1.80); Cu (-7.18, 7.22, -0.01); Cu (-5.41, -5.36, -0.02); Cu (-5.38, -3.59, -1.80); Cu (-5.39, -1.79, -0.03); Cu (-5.37, -1.79, 3.54); Cu (-5.42, -0.04, 1.76); Cu (-5.40, 1.79, 0.04); Cu (-5.43, 1.80, 3.57); Cu (-5.39, 3.62, -1.78); Cu (-5.41, 3.59, 1.77); Cu (-5.40, 5.38, 0.02); Cu (-5.39, 7.17, -1.76); Cu (-3.59, -1.79, 1.81); Cu (-3.59, -0.00, 3.57); Cu (-3.59, 1.81, 1.81); Cu (-3.59, 3.57, 3.59); Cu (-1.75, -1.79, 3.59); Cu (-1.80, 0.00, 1.82); Cu (-1.80, 1.76, 3.58); Cu (-1.76, 3.60, 1.80); Cu (-0.03, -1.80, 1.80); Cu (-0.00, 0.01, 3.57); Cu (0.03, 1.77, 1.79); Cu (-0.00, 3.60, 3.59); Cu (1.81, -1.76, 3.58); Cu (1.84, -0.03, 1.81); Cu (1.83, 1.74, 3.61); Cu (1.79, 3.57, 1.80); Cu (3.60, -5.37, -1.80); Cu (3.57, -3.60, 0.01); Cu (3.58, -1.82, -1.79); Cu (3.57, -1.79, 1.80); Cu (3.61, -0.01, 3.59); Cu (3.61, 1.82, 1.80); Cu (3.59, 3.60, 0.02); Cu (3.56, 3.57, 3.62); Cu (3.58, 5.35, -1.82); Cu (5.37, -5.39, -0.03); Cu (5.38, -3.62, -1.81); Cu (5.38, -1.82, -0.00); Cu (5.39, -1.81, 3.61); Cu (5.37, 0.02, 1.79); Cu (5.40, 1.81, 0.01); Cu (5.38, 1.83, 3.60); Cu (5.39, 3.56, -1.80); Cu (5.42, 3.60, 1.79); Cu (5.38, 5.39, -0.04); Cu (7.17, -1.81, 1.79); Cu (7.20, 0.01, 3.60); Cu (7.18, 1.83, 1.79); Cu (7.20, 3.59, 3.59)

Relaxed (Å):
Cu -2.14 -2.53 -1.46
Cu -4.09 -1.88 0.02
Cu -3.32 -0.14 -2.39
Cu -5.75 -0.73 1.39
Cu -5.10 0.09 3.58
Cu -5.37 1.79 1.59
Cu -6.04 2.37 -0.79
Cu -4.77 4.03 2.67
Cu -3.64 2.35 -1.74
Cu -2.03 3.90 -0.64
Cu -0.50 -4.04 -0.44
Cu -0.96 -0.71 -2.51
Cu -2.25 -0.42 -0.31
Cu -3.79 -2.06 2.64
Cu -3.55 0.11 1.76
Cu -4.60 0.53 -0.42
Cu -3.59 2.05 3.31
Cu -1.36 1.50 -1.68
Cu -4.29 3.58 0.31
Cu -0.31 3.04 0.98
Cu -0.93 3.59 -2.74
Cu -2.16 -3.01 1.03
Cu -2.70 -0.26 4.04
Cu -2.55 1.88 0.54
Cu -2.84 4.09 4.29
Cu -1.44 -2.48 3.69
Cu -1.33 -0.97 1.95
Cu -1.69 1.89 4.93
Cu -2.44 3.99 1.89
Cu 0.17 -3.15 1.84
Cu -0.30 -0.14 4.26
Cu -1.36 1.38 2.59
Cu -0.60 3.58 3.48
Cu 1.07 -2.20 3.96
Cu 1.07 -0.71 2.05
Cu 0.80 2.15 4.92
Cu -0.06 5.23 1.68
Cu 0.54 -2.56 -2.22
Cu -0.03 -1.65 -0.13
Cu -0.25 0.71 0.47
Cu 2.59 -2.67 1.93
Cu 2.08 0.06 4.53
Cu 1.11 1.65 2.62
Cu 0.80 2.57 -1.29
Cu 1.74 3.96 2.97
Cu 0.13 4.86 -0.85
Cu 1.78 -3.31 -0.21
Cu 1.09 0.10 -1.56
Cu 2.64 -1.04 0.10
Cu 3.54 -1.74 3.85
Cu 3.25 0.31 2.37
Cu 2.04 1.33 0.40
Cu 3.17 2.22 3.95
Cu 3.34 2.76 -0.96
Cu 3.64 2.75 1.60
Cu 1.88 4.01 0.54
Cu 4.70 -1.33 1.59
Cu 4.59 0.30 4.47
Cu 4.39 0.78 0.20
Cu 5.41 1.24 2.39